# Conformers, calculated (gas phase, atoms numbered as in the SMILES, hydrogens last, ±0.004 eV)

## C(=N/c1nnsn1)/C1CCCC1

conformer: shape | relative energy (eV)
1: C1-N2-C3-N4 64°; N2-C1-C8-C9 -112° | 0.000
2: C1-N2-C3-N4 -60°; N2-C1-C8-C9 109° | 0.000
3: C1-N2-C3-N4 63°; N2-C1-C8-C9 131° | 0.001
4: C1-N2-C3-N4 124°; N2-C1-C8-C9 -135° | 0.008
5: C1-N2-C3-N4 -85°; N2-C1-C8-C9 76° | 0.097

## C(=N\c1nnsn1)/C1CCCC1

1: C1-N2-C3-N4 -34°; N2-C1-C8-C9 120° | 0.000
2: C1-N2-C3-N4 -35°; N2-C1-C8-C9 9° | 0.011
3: C1-N2-C3-N4 34°; N2-C1-C8-C9 110° | 0.012
4: C1-N2-C3-N4 -31°; N2-C1-C8-C9 -5° | 0.015
5: C1-N2-C3-N4 30°; N2-C1-C8-C9 -4° | 0.026